**Enthalpies of homolysis, calculated (gas phase, 298.15 K, some bonds left out, ±2 kJ/mol)**

CCP(C)C1CC1

{"bond": "C-H", "radicals_formed": "CCP(C)C1[CH]C1 + [H]", "enthalpy_of_homolysis_kj_per_mol": 454}
{"bond": "C-H", "radicals_formed": "CCP(C)[C]1CC1 + [H]", "enthalpy_of_homolysis_kj_per_mol": 423}
{"bond": "C-H", "radicals_formed": "[CH2]CP(C)C1CC1 + [H]", "enthalpy_of_homolysis_kj_per_mol": 417}
{"bond": "C-H", "radicals_formed": "[CH2]P(CC)C1CC1 + [H]", "enthalpy_of_homolysis_kj_per_mol": 408}
{"bond": "C-H", "radicals_formed": "C[CH]P(C)C1CC1 + [H]", "enthalpy_of_homolysis_kj_per_mol": 399}
{"bond": "C-C", "radicals_formed": "[CH3] + [CH2]P(C)C1CC1", "enthalpy_of_homolysis_kj_per_mol": 353}
{"bond": "C-P", "radicals_formed": "CC[P]C + [CH]1CC1", "enthalpy_of_homolysis_kj_per_mol": 348}
{"bond": "C-P", "radicals_formed": "CC[P]C1CC1 + [CH3]", "enthalpy_of_homolysis_kj_per_mol": 313}
{"bond": "C-P", "radicals_formed": "[CH2]C + C[P]C1CC1", "enthalpy_of_homolysis_kj_per_mol": 304}

CCP(C)c1ccc(O)cc1S

{"bond": "C-H", "radicals_formed": "CCP(C)c1ccc(O)[c]c1S + [H]", "enthalpy_of_homolysis_kj_per_mol": 475}
{"bond": "C-H", "radicals_formed": "CCP(C)c1c[c]c(O)cc1S + [H]", "enthalpy_of_homolysis_kj_per_mol": 475}
{"bond": "C-O", "radicals_formed": "CCP(C)c1cc[c]cc1S + [OH]", "enthalpy_of_homolysis_kj_per_mol": 469}
{"bond": "C-H", "radicals_formed": "CCP(C)c1[c]cc(O)cc1S + [H]", "enthalpy_of_homolysis_kj_per_mol": 463}
{"bond": "C-H", "radicals_formed": "[CH2]CP(C)c1ccc(O)cc1S + [H]", "enthalpy_of_homolysis_kj_per_mol": 416}
{"bond": "C-H", "radicals_formed": "[CH2]P(CC)c1ccc(O)cc1S + [H]", "enthalpy_of_homolysis_kj_per_mol": 403}
{"bond": "C-H", "radicals_formed": "C[CH]P(C)c1ccc(O)cc1S + [H]", "enthalpy_of_homolysis_kj_per_mol": 395}
{"bond": "C-P", "radicals_formed": "CC[P]C + Oc1cc[c]c(S)c1", "enthalpy_of_homolysis_kj_per_mol": 368}
{"bond": "O-H", "radicals_formed": "CCP(C)c1ccc([O])cc1S + [H]", "enthalpy_of_homolysis_kj_per_mol": 365}
{"bond": "C-S", "radicals_formed": "CCP(C)c1[c]cc(O)cc1 + [SH]", "enthalpy_of_homolysis_kj_per_mol": 364}
{"bond": "C-C", "radicals_formed": "[CH3] + [CH2]P(C)c1ccc(O)cc1S", "enthalpy_of_homolysis_kj_per_mol": 356}
{"bond": "S-H", "radicals_formed": "CCP(C)c1ccc(O)cc1[S] + [H]", "enthalpy_of_homolysis_kj_per_mol": 341}
{"bond": "C-P", "radicals_formed": "CC[P]c1ccc(O)cc1S + [CH3]", "enthalpy_of_homolysis_kj_per_mol": 298}
{"bond": "C-P", "radicals_formed": "[CH2]C + C[P]c1ccc(O)cc1S", "enthalpy_of_homolysis_kj_per_mol": 287}

CCP(C)c1nn[nH]n1

{"bond": "N-H", "radicals_formed": "CCP(C)C1=N[N]N=N1 + [H]", "enthalpy_of_homolysis_kj_per_mol": 421}
{"bond": "C-H", "radicals_formed": "[CH2]CP(C)c1nn[nH]n1 + [H]", "enthalpy_of_homolysis_kj_per_mol": 416}
{"bond": "C-H", "radicals_formed": "[CH2]P(CC)c1nn[nH]n1 + [H]", "enthalpy_of_homolysis_kj_per_mol": 411}
{"bond": "C-H", "radicals_formed": "C[CH]P(C)c1nn[nH]n1 + [H]", "enthalpy_of_homolysis_kj_per_mol": 403}
{"bond": "C-P", "radicals_formed": "CC[P]C + [c]1nn[nH]n1", "enthalpy_of_homolysis_kj_per_mol": 400}
{"bond": "C-C", "radicals_formed": "[CH3] + [CH2]P(C)c1nn[nH]n1", "enthalpy_of_homolysis_kj_per_mol": 358}
{"bond": "C-P", "radicals_formed": "CC[P]c1nn[nH]n1 + [CH3]", "enthalpy_of_homolysis_kj_per_mol": 301}
{"bond": "C-P", "radicals_formed": "[CH2]C + C[P]c1nn[nH]n1", "enthalpy_of_homolysis_kj_per_mol": 292}

CCP(C)c1nonc1C(=O)c1ccc(O)cn1

{"bond": "C-H", "radicals_formed": "CCP(C)c1nonc1C(=O)c1[c]cc(O)cn1 + [H]", "enthalpy_of_homolysis_kj_per_mol": 480}
{"bond": "C-H", "radicals_formed": "CCP(C)c1nonc1C(=O)c1c[c]c(O)cn1 + [H]", "enthalpy_of_homolysis_kj_per_mol": 474}
{"bond": "C-O", "radicals_formed": "CCP(C)c1nonc1C(=O)c1cc[c]cn1 + [OH]", "enthalpy_of_homolysis_kj_per_mol": 471}
{"bond": "C-H", "radicals_formed": "CCP(C)c1nonc1C(=O)c1ccc(O)[c]n1 + [H]", "enthalpy_of_homolysis_kj_per_mol": 445}
{"bond": "C-C", "radicals_formed": "CCP(C)c1[c]non1 + O=[C]c1ccc(O)cn1", "enthalpy_of_homolysis_kj_per_mol": 434}
{"bond": "C-H", "radicals_formed": "[CH2]CP(C)c1nonc1C(=O)c1ccc(O)cn1 + [H]", "enthalpy_of_homolysis_kj_per_mol": 417}
{"bond": "C-H", "radicals_formed": "[CH2]P(CC)c1nonc1C(=O)c1ccc(O)cn1 + [H]", "enthalpy_of_homolysis_kj_per_mol": 414}
{"bond": "C-C", "radicals_formed": "CCP(C)c1nonc1[C]=O + Oc1cc[c]nc1", "enthalpy_of_homolysis_kj_per_mol": 403}
{"bond": "C-P", "radicals_formed": "CC[P]C + O=C(c1[c]non1)c1ccc(O)cn1", "enthalpy_of_homolysis_kj_per_mol": 395}
{"bond": "O-H", "radicals_formed": "CCP(C)c1nonc1C(=O)c1ccc([O])cn1 + [H]", "enthalpy_of_homolysis_kj_per_mol": 376}
{"bond": "C-C", "radicals_formed": "[CH3] + [CH2]P(C)c1nonc1C(=O)c1ccc(O)cn1", "enthalpy_of_homolysis_kj_per_mol": 360}
{"bond": "C-P", "radicals_formed": "CC[P]c1nonc1C(=O)c1ccc(O)cn1 + [CH3]", "enthalpy_of_homolysis_kj_per_mol": 307}
{"bond": "C-P", "radicals_formed": "[CH2]C + C[P]c1nonc1C(=O)c1ccc(O)cn1", "enthalpy_of_homolysis_kj_per_mol": 297}